## Conformers, calculated (gas phase, atoms numbered as in the SMILES, hydrogens last, ±0.004 eV)

### CC(=O)N1CCO[C@@H](C(=O)O)C1

| conformer | shape | ΔE (eV) |
| --- | --- | --- |
| 1 | C1-C2-N4-C5 -175°; O7-C8-C9-O10 175°; C8-C9-O11-H21 1°; hydrogen bond O11-H···O7 1.91 Å | 0.000 |
| 2 | C1-C2-N4-C5 -178°; O7-C8-C9-O10 157°; C8-C9-O11-H21 5°; hydrogen bond O11-H···O7 2.04 Å | 0.030 |
| 3 | C1-C2-N4-C5 18°; O7-C8-C9-O10 20°; C8-C9-O11-H21 -173° | 0.055 |
| 4 | C1-C2-N4-C5 12°; O7-C8-C9-O10 178°; C8-C9-O11-H21 0°; hydrogen bond O11-H···O7 1.91 Å | 0.061 |
| 5 | C1-C2-N4-C5 -176°; O7-C8-C9-O10 148°; C8-C9-O11-H21 -178° | 0.087 |

### Nc1c(/C=C/c2cc3nnoc3nn2)ccc2cnccc12

| conformer | shape | ΔE (eV) |
| --- | --- | --- |
| 1 | H23-N1-C2-C3 -27°; C2-C3-C4-C5 155°; C4-C5-C6-C7 -178° | 0.000 |
| 2 | H23-N1-C2-C3 34°; C2-C3-C4-C5 -153°; C4-C5-C6-C7 12° | 0.030 |
| 3 | H23-N1-C2-C3 23°; C2-C3-C4-C5 30°; C4-C5-C6-C7 -10° | 0.044 |
| 4 | H23-N1-C2-C3 -13°; C2-C3-C4-C5 42°; C4-C5-C6-C7 5° | 0.115 |

### Nc1c(/C=C\c2cc3nnoc3nn2)ccc2cnccc12

| conformer | shape | ΔE (eV) |
| --- | --- | --- |
| 1 | H23-N1-C2-C3 19°; C2-C3-C4-C5 52°; C4-C5-C6-C7 19° | 0.000 |
| 2 | H23-N1-C2-C3 150°; C2-C3-C4-C5 53°; C4-C5-C6-C7 29° | 0.002 |
| 3 | H23-N1-C2-C3 -19°; C2-C3-C4-C5 -53°; C4-C5-C6-C7 -31° | 0.002 |
| 4 | H23-N1-C2-C3 -15°; C2-C3-C4-C5 61°; C4-C5-C6-C7 43° | 0.048 |
| 5 | H23-N1-C2-C3 -14°; C2-C3-C4-C5 -129°; C4-C5-C6-C7 29° | 0.053 |

### O=C1CCC[C@@H]1c1ccco1

| conformer | shape | ΔE (eV) |
| --- | --- | --- |
| 1 | C5-C6-C7-C8 127° | 0.000 |
| 2 | C5-C6-C7-C8 -125° | 0.003 |
| 3 | C5-C6-C7-C8 172° | 0.056 |

### NCc1cc(Cl)c(C2CC2)o1

| conformer | shape | ΔE (eV) |
| --- | --- | --- |
| 1 | H12-N1-C2-C3 56°; N1-C2-C3-C4 -117°; C5-C7-C8-C9 -115° | 0.000 |
| 2 | H12-N1-C2-C3 61°; N1-C2-C3-C4 113°; C5-C7-C8-C9 -116° | 0.000 |
| 3 | H12-N1-C2-C3 -68°; N1-C2-C3-C4 -18°; C5-C7-C8-C9 -147° | 0.002 |
| 4 | H12-N1-C2-C3 60°; N1-C2-C3-C4 114°; C5-C7-C8-C9 146° | 0.020 |
| 5 | H12-N1-C2-C3 60°; N1-C2-C3-C4 112°; C5-C7-C8-C9 36° | 0.024 |

### C#C[C@@H]1CC[C@@H](C(=O)O)C1

| conformer | shape | ΔE (eV) |
| --- | --- | --- |
| 1 | C5-C6-C7-O8 100°; C6-C7-O9-H18 177° | 0.000 |
| 2 | C5-C6-C7-O8 17°; C6-C7-O9-H18 -177° | 0.002 |
| 3 | C5-C6-C7-O8 21°; C6-C7-O9-H18 -177° | 0.003 |
| 4 | C5-C6-C7-O8 102°; C6-C7-O9-H18 178° | 0.019 |
| 5 | C5-C6-C7-O8 -112°; C6-C7-O9-H18 -179° | 0.032 |